Conformers, calculated (isolated molecules, atoms numbered as in the SMILES, hydrogens last, from a machine-learned potential, ±0.4 kJ/mol)

FC(F)[C@@H]1CC[C@H]([C@H]2CO2)CC1:

conformer: shape, ΔE (kJ/mol)
1: F1-C2-C4-C5 -60°; C6-C7-C8-C9 95°; C2 on C4 equatorial; C8 on C7 axial, 0.0
2: F1-C2-C4-C5 -176°; C6-C7-C8-C9 -151°; C2 on C4 equatorial; C8 on C7 axial, 1.9
3: F1-C2-C4-C5 -177°; C6-C7-C8-C9 -6°; C2 on C4 equatorial; C8 on C7 axial, 6.3
4: F1-C2-C4-C5 -174°; C6-C7-C8-C9 -147°, 18.1
5: F1-C2-C4-C5 179°; C6-C7-C8-C9 92°, 18.3

FC(F)[C@@H]1CC[C@H](Cl)CC1:

1: F1-C2-C4-C5 -60°; C2 on C4 equatorial; Cl8 on C7 axial, 0.0
2: F1-C2-C4-C5 -59°; C2 on C4 axial; Cl8 on C7 equatorial, 7.0
3: F1-C2-C4-C5 61°; C2 on C4 axial; Cl8 on C7 equatorial, 10.7
4: F1-C2-C4-C5 -62°, 26.2
5: F1-C2-C4-C5 62°, 27.9

FC(F)[C@@H]1CC[C@@H](Cl)CC1:

1: F1-C2-C4-C5 -178°; C2 on C4 equatorial; Cl8 on C7 equatorial, 0.0
2: F1-C2-C4-C5 -59°; C2 on C4 axial; Cl8 on C7 axial, 6.9
3: F1-C2-C4-C5 179°, 25.5

FC(F)[C@@H]1CC[C@@H](c2cccs2)CC1:

1: F1-C2-C4-C5 -177°; C6-C7-C8-C9 -118°; C2 on C4 equatorial; C8 on C7 equatorial, 0.0
2: F1-C2-C4-C5 59°; C6-C7-C8-C9 61°; C2 on C4 equatorial; C8 on C7 equatorial, 3.1
3: F1-C2-C4-C5 63°; C6-C7-C8-C9 -117°, 26.1
4: F1-C2-C4-C5 -173°; C6-C7-C8-C9 36°, 27.7
5: F1-C2-C4-C5 -56°; C6-C7-C8-C9 -111°, 30.4

FC(F)[C@@H]1CC[C@@H](F)CC1:

1: F1-C2-C4-C5 -59°; C2 on C4 equatorial; F8 on C7 equatorial, 0.0
2: F1-C2-C4-C5 -176°; C2 on C4 axial; F8 on C7 axial, 5.7
3: F1-C2-C4-C5 -63°, 21.0

F[C@@H]1CC[C@H]([C@H]2CO2)CC1:

1: C4-C5-C6-C7 93°; F1 on C2 axial; C6 on C5 equatorial, 0.0
2: C4-C5-C6-C7 -25°; F1 on C2 axial; C6 on C5 equatorial, 3.4
3: C4-C5-C6-C7 -142°; F1 on C2 axial; C6 on C5 equatorial, 5.0
4: C4-C5-C6-C7 95°, 28.1
5: C4-C5-C6-C7 -39°, 28.8